**Calculated enthalpies of isomers (gas phase, 298.15 K)**

C7H9BN2O6 (±0.3 kcal/mol):

{"isomer": "N#C[C@@H]1C[C@@H]([N+](=O)[O-])[C@@H](C(=O)O)[C@H]1B(O)O", "enthalpy_above_the_lowest_of_these_kcal_per_mol": 3.5}
{"isomer": "N#C[C@@H]1C[C@@H]([N+](=O)[O-])[C@H](C(=O)O)[C@@H]1B(O)O", "enthalpy_above_the_lowest_of_these_kcal_per_mol": 3.0}
{"isomer": "N#C[C@@H]1C[C@H]([N+](=O)[O-])[C@@H](C(=O)O)[C@@H]1B(O)O", "enthalpy_above_the_lowest_of_these_kcal_per_mol": 1.5}
{"isomer": "N#C[C@@H]1C[C@@H]([N+](=O)[O-])[C@@H](C(=O)O)[C@@H]1B(O)O", "enthalpy_above_the_lowest_of_these_kcal_per_mol": 0.0}

C7H15NOSi (±0.2 kcal/mol):

{"isomer": "C=CCC/N=C(/C[SiH3])OC", "enthalpy_above_the_lowest_of_these_kcal_per_mol": 3.3}
{"isomer": "C=CCC/N=C(\\C[SiH3])OC", "enthalpy_above_the_lowest_of_these_kcal_per_mol": 0.0}

C9H10O5S (±0.7 kcal/mol):

{"isomer": "CS(=O)(=O)[C@@H](O)/C=C/C(=O)c1ccco1", "enthalpy_above_the_lowest_of_these_kcal_per_mol": 38.3}
{"isomer": "CS(=O)(=O)/C(O)=C/C(=O)Cc1ccco1", "enthalpy_above_the_lowest_of_these_kcal_per_mol": 33.4}
{"isomer": "CS(=O)(=O)C(=O)CCC(=O)c1ccco1", "enthalpy_above_the_lowest_of_these_kcal_per_mol": 30.1}
{"isomer": "CS(=O)(=O)c1cccc(C(=O)OCO)c1", "enthalpy_above_the_lowest_of_these_kcal_per_mol": 0.0}

C7H7NO2S (±0.5 kcal/mol):

{"isomer": "O=[N+]([O-])c1ccc(C2CC2)s1", "enthalpy_above_the_lowest_of_these_kcal_per_mol": 100.7}
{"isomer": "Cc1cccc([N+](=O)[O-])c1S", "enthalpy_above_the_lowest_of_these_kcal_per_mol": 73.4}
{"isomer": "C=NOC(=O)Cc1cccs1", "enthalpy_above_the_lowest_of_these_kcal_per_mol": 56.3}
{"isomer": "O=C(O)[C@@H]1N[C@H]1c1cccs1", "enthalpy_above_the_lowest_of_these_kcal_per_mol": 27.3}
{"isomer": "CC(=O)Oc1cnccc1S", "enthalpy_above_the_lowest_of_these_kcal_per_mol": 12.4}
{"isomer": "CC(=O)c1csc(C(C)=O)n1", "enthalpy_above_the_lowest_of_these_kcal_per_mol": 11.0}
{"isomer": "CSc1ncccc1C(=O)O", "enthalpy_above_the_lowest_of_these_kcal_per_mol": 2.1}
{"isomer": "CC(=O)c1cc(C(N)=O)cs1", "enthalpy_above_the_lowest_of_these_kcal_per_mol": 0.0}

C6H9NO2 (±0.19 kcal/mol):

{"isomer": "C/C=C\\[C@@H]1C[C@@H]1[N+](=O)[O-]", "enthalpy_above_the_lowest_of_these_kcal_per_mol": 2.3}
{"isomer": "C/C=C/[C@@H]1C[C@@H]1[N+](=O)[O-]", "enthalpy_above_the_lowest_of_these_kcal_per_mol": 2.1}
{"isomer": "C/C=C\\[C@@H]1C[C@H]1[N+](=O)[O-]", "enthalpy_above_the_lowest_of_these_kcal_per_mol": 1.4}
{"isomer": "C/C=C/[C@@H]1C[C@H]1[N+](=O)[O-]", "enthalpy_above_the_lowest_of_these_kcal_per_mol": 0.0}

C8H13FO2 (±0.2 kcal/mol):

{"isomer": "O=C(CF)[C@@H]1CCC[C@@H]1CO", "enthalpy_above_the_lowest_of_these_kcal_per_mol": 1.9}
{"isomer": "O=C(CF)[C@@H]1CCC[C@H]1CO", "enthalpy_above_the_lowest_of_these_kcal_per_mol": 0.0}